Tautomers (calculated, isolated molecules, 298.15 K, ±0.3 kcal/mol)

tautomer A            tautomer B        ΔH (A to B) (kcal/mol)  ΔG (A to B) (kcal/mol)  B at equilibrium (%)
Fc1cnc[nH]1           Fc1c[nH]cn1       -4.7                    -4.6                    >99
Fc1ncc(Br)[nH]1       Fc1nc(Br)c[nH]1   -1.1                    -1.0                    85
Fc1ncc(Cl)[nH]1       Fc1nc(Cl)c[nH]1   -1.6                    -1.5                    93
Fc1ncc(S)[nH]1        Fc1nc(S)c[nH]1    0.7                     0.5                     31
FC1=NCC(=S)N1         Fc1nc(S)c[nH]1    0.3                     -0.3                    61
FC1=NC(=S)CN1         Fc1nc(S)c[nH]1    -5.5                    -5.9                    >99
FC1=NCC(S)=N1         Fc1nc(S)c[nH]1    -5.0                    -5.4                    >99
N#Cc1cnc(F)[nH]1      N#Cc1c[nH]c(F)n1  -0.5                    -0.4                    66
N#Cc1c[nH]c(=N)[nH]1  N#Cc1c[nH]c(N)n1  -11.8                   -11.0                   >99
N#Cc1cnc(N)[nH]1      N#Cc1c[nH]c(N)n1  -0.1                    -0.1                    53